**Calculated isomers of C19H28N2O (gas phase, 298.15 K, machine-learned potential, ±1.3 kJ/mol)**

isomer                                               enthalpy above the lowest of these (kJ/mol)
c1cncc(OC[C@@H]2CC[C@@H]3CCNC[C@@]34CCCC[C@@H]24)c1  0
c1cncc(OC[C@@H]2CC[C@@H]3CCNC[C@]34CCCC[C@H]24)c1    5
c1cncc(OC[C@@H]2CC[C@@H]3CCNC[C@@]34CCCC[C@H]24)c1   22
c1cncc(OC[C@@H]2CC[C@@H]3CCNC[C@]34CCCC[C@@H]24)c1   28